## Enthalpies of isomers (calculated, isolated molecules, 298.15 K)

### C16H20N2OS (±0.9 kcal/mol)

isomer: ΔH relative to the lowest isomer listed (kcal/mol)
CC(=O)N[C@@]12CCCC[C@]1(C#Cc1csc(C)n1)CC2: 23.9
Oc1sncc1Cc1cccc(C[C@@H]2CCCNC2)c1: 0.0

### C7H15ClO (±0.4 kcal/mol)

CC(C)(C)COCCCl: 8.8
CC(C)[C@@H](Cl)CCCO: 1.7
CC(C)(C)C[C@@H](Cl)CO: 0.0

### C11H10N2O5 (±0.8 kcal/mol)

C=CO[C@@H](/C=C/c1ccc([N+](=O)[O-])cc1)[N+](=O)[O-]: 102.2
NC(=O)[C@@H](O)/C=C\C(=O)c1ccc([N+](=O)[O-])cc1: 6.5
NC(=O)/C=C/C(=O)OCc1ccc([N+](=O)[O-])cc1: 2.0
NC(=O)CC(=O)C(=O)Cc1ccc([N+](=O)[O-])cc1: 0.0

### C8H15N (±0.19 kcal/mol)

CC(C)/C=C\C=C/CN: 3.0
CC(C)/C=C/C=C\CN: 1.6
CC(C)/C=C\C=C\CN: 1.3
CC(C)/C=C/C=C/CN: 0.0

### C6H10N2 (±0.18 kcal/mol)

CCC/N=C\CC#N: 3.6
CCC/N=C/CC#N: 0.0

### C14H16N6O (±0.3 kcal/mol)

O=C(N[C@@H]1CCC[C@@H]1Cc1ccncn1)c1cnncn1: 3.2
O=C(N[C@@H]1CCC[C@H]1Cc1ccncn1)c1cnncn1: 0.0

### C4H6ClNO2 (±0.18 kcal/mol)

O=C(O)[C@@H]1N[C@@H]1CCl: 1.6
O=C(O)[C@@H]1N[C@H]1CCl: 0.0

### C11H12N2O3 (±0.3 kcal/mol)

Nc1ccc([C@@H]2CC[C@@H]([N+](=O)[O-])C2=O)cc1: 0.3
Nc1ccc([C@@H]2CC[C@H]([N+](=O)[O-])C2=O)cc1: 0.0